Reaction enthalpies from bond strengths, calculated (isolated molecules, 298.15 K, bond dissociation enthalpies in kJ/mol, ±2 kJ/mol):

C=CCNC(=O)OCC(C)(C)C + C (methane) -> CC(C)(C)C (neopentane) + C=CCNC(=O)OC; broken C-C in C=CCNC(=O)OCC(C)(C)C 365, C-H in C (methane) 438; formed C-C in CC(C)(C)C (neopentane) 366, C-H in C=CCNC(=O)OC 414; ΔH 803 - 780 = 23 kJ/mol

C1=CC1 + Br (hydrogen bromide) -> BrC1C=C1 + [H][H] (hydrogen); broken C-H in C1=CC1 419, Br-H in Br (hydrogen bromide) 365; formed C-Br in BrC1C=C1 310, H-H in [H][H] (hydrogen) 435; ΔH 784 - 745 = 39 kJ/mol

C=CC=CC(C=O)CO + O (water) -> C=CO (vinyl alcohol) + C=CC(C=O)CO; broken C-C in C=CC=CC(C=O)CO 481, O-H in O (water) 496; formed C-O in C=CO (vinyl alcohol) 459, C-H in C=CC(C=O)CO 464; ΔH 977 - 923 = 54 kJ/mol

CC1CCCO1 + F (hydrogen fluoride) -> CC1OCCC1F + [H][H] (hydrogen); broken C-H in CC1CCCO1 411, F-H in F (hydrogen fluoride) 570; formed C-F in CC1OCCC1F 473, H-H in [H][H] (hydrogen) 435; ΔH 981 - 908 = 73 kJ/mol

C#CCCC(CCO)OC(C)=O + BrBr (bromine) -> CC(=O)OC(CCO)CCBr + C#CBr (bromoacetylene); broken C-C in C#CCCC(CCO)OC(C)=O 512, Br-Br in BrBr (bromine) 192; formed C-Br in CC(=O)OC(CCO)CCBr 282, C-Br in C#CBr (bromoacetylene) 399; ΔH 704 - 681 = 23 kJ/mol